Calculated bond dissociation enthalpies (isolated molecules, 298.15 K, machine-learned potential, ±0.019 eV)

**C=CCNCCl**

bond,radicals formed,bond dissociation enthalpy (eV)
C-H,[CH]=CCNCCl + [H],4.844
C-H,C=[C]CNCCl + [H],4.740
N-H,C=CC[N]CCl + [H],4.342
C-H,C=CCN[CH]Cl + [H],4.196
C-C,[CH]=C + [CH2]NCCl,4.122
C-N,C=CC[NH] + [CH2]Cl,3.779
C-Cl,[CH2]NCC=C + [Cl],3.571
C-H,C=C[CH]NCCl + [H],3.469
C-N,[CH2]C=C + [NH]CCl,3.148

**C=CCNCF**

bond,radicals formed,bond dissociation enthalpy (eV)
C-F,[CH2]NCC=C + [F],4.883
C-H,[CH]=CCNCF + [H],4.832
C-H,C=[C]CNCF + [H],4.748
N-H,C=CC[N]CF + [H],4.348
C-H,C=CCN[CH]F + [H],4.317
C-C,[CH]=C + [CH2]NCF,4.112
C-N,C=CC[NH] + [CH2]F,4.015
C-H,C=C[CH]NCF + [H],3.441
C-N,[CH2]C=C + [NH]CF,3.094

**C=CCNCN**

bond,radicals formed,bond dissociation enthalpy (eV)
C-H,[CH]=CCNCN + [H],4.829
C-H,C=[C]CNCN + [H],4.687
N-H,C=CCNC[NH] + [H],4.369
N-H,C=CC[N]CN + [H],4.077
C-C,[CH]=C + [CH2]NCN,4.010
C-H,C=CCN[CH]N + [H],3.954
C-N,[CH2]NCC=C + [NH2],3.494
C-N,C=CC[NH] + [CH2]N,3.394
C-H,C=C[CH]NCN + [H],3.342
C-N,[CH2]C=C + [NH]CN,2.900

**C=CCNCN(C)C**

bond,radicals formed,bond dissociation enthalpy (eV)
C-H,[CH]=CCNCN(C)C + [H],4.821
C-H,C=[C]CNCN(C)C + [H],4.727
N-H,C=CC[N]CN(C)C + [H],4.125
C-H,[CH2]N(C)CNCC=C + [H],4.049
C-C,[CH]=C + [CH2]NCN(C)C,4.032
C-H,C=CCN[CH]N(C)C + [H],3.999
C-N,C=CCNC[N]C + [CH3],3.409
C-N,C=CC[NH] + [CH2]N(C)C,3.364
C-H,C=C[CH]NCN(C)C + [H],3.341
C-N,[CH2]NCC=C + C[N]C,3.240
C-N,[CH2]C=C + CN(C)C[NH],2.966

**C=CCNCOC(C)=O**

bond,radicals formed,bond dissociation enthalpy (eV)
C-H,[CH]=CCNCOC(C)=O + [H],4.817
C-H,C=[C]CNCOC(C)=O + [H],4.698
C-O,C=CCNC[O] + C[C]=O,4.332
N-H,C=CC[N]COC(C)=O + [H],4.290
C-H,[CH2]C(=O)OCNCC=C + [H],4.270
C-H,C=CCN[CH]OC(C)=O + [H],4.221
C-C,[CH]=C + [CH2]NCOC(C)=O,4.034
C-C,C=CCNCO[C]=O + [CH3],4.027
C-N,C=CC[NH] + [CH2]OC(C)=O,3.821
C-O,[CH2]NCC=C + CC([O])=O,3.759
C-H,C=C[CH]NCOC(C)=O + [H],3.453
C-N,[CH2]C=C + CC(=O)OC[NH],3.110

**C=CCNCSC**

bond,radicals formed,bond dissociation enthalpy (eV)
C-H,[CH]=CCNCSC + [H],4.831
C-H,C=[C]CNCSC + [H],4.731
N-H,C=CC[N]CSC + [H],4.160
C-C,[CH]=C + [CH2]NCSC,4.073
C-H,[CH2]SCNCC=C + [H],4.038
C-H,C=CCN[CH]SC + [H],3.894
C-H,C=C[CH]NCSC + [H],3.378
C-N,C=CC[NH] + [CH2]SC,3.350
C-S,C=CCNC[S] + [CH3],3.175
C-N,[CH2]C=C + CSC[NH],2.992
C-S,[CH2]NCC=C + C[S],2.918

**CC(=O)CNCBr**

bond,radicals formed,bond dissociation enthalpy (eV)
N-H,CC(=O)C[N]CBr + [H],4.375
C-H,[CH2]C(=O)CNCBr + [H],4.286
C-H,CC(=O)CN[CH]Br + [H],4.192
C-N,CC(=O)C[NH] + [CH2]Br,3.832
C-C,[CH3] + O=[C]CNCBr,3.775
C-N,[CH2]C(C)=O + [NH]CBr,3.592
C-H,CC(=O)[CH]NCBr + [H],3.475
C-C,C[C]=O + [CH2]NCBr,3.394
C-Br,[CH2]NCC(C)=O + [Br],2.975